## Conformers (computed, isolated molecules, atoms numbered as in the SMILES, hydrogens last, ±0.1 kcal/mol)

### CS/C=C/C=C/C=C\Cc1ccccc1

| conformer | shape | ΔE (kcal/mol) |
| --- | --- | --- |
| 1 | C1-S2-C3-C4 -156°; C3-C4-C5-C6 180°; C5-C6-C7-C8 179°; C7-C8-C9-C10 -108°; C8-C9-C10-C11 -123° | 0.00 |
| 2 | C1-S2-C3-C4 178°; C3-C4-C5-C6 179°; C5-C6-C7-C8 180°; C7-C8-C9-C10 115°; C8-C9-C10-C11 104° | 0.33 |
| 3 | C1-S2-C3-C4 -152°; C3-C4-C5-C6 179°; C5-C6-C7-C8 179°; C7-C8-C9-C10 67°; C8-C9-C10-C11 -143° | 1.15 |
| 4 | C1-S2-C3-C4 -153°; C3-C4-C5-C6 179°; C5-C6-C7-C8 180°; C7-C8-C9-C10 -67°; C8-C9-C10-C11 -35° | 1.16 |
| 5 | C1-S2-C3-C4 -150°; C3-C4-C5-C6 180°; C5-C6-C7-C8 -180°; C7-C8-C9-C10 71°; C8-C9-C10-C11 -139° | 1.19 |

### CS/C=C/C=C\C=C/Cc1ccccc1

| conformer | shape | ΔE (kcal/mol) |
| --- | --- | --- |
| 1 | C1-S2-C3-C4 152°; C3-C4-C5-C6 -180°; C5-C6-C7-C8 179°; C7-C8-C9-C10 -107°; C8-C9-C10-C11 57° | 0.00 |
| 2 | C1-S2-C3-C4 -156°; C3-C4-C5-C6 179°; C5-C6-C7-C8 178°; C7-C8-C9-C10 -112°; C8-C9-C10-C11 -119° | 0.03 |
| 3 | C1-S2-C3-C4 -179°; C3-C4-C5-C6 179°; C5-C6-C7-C8 -179°; C7-C8-C9-C10 -117°; C8-C9-C10-C11 -103° | 0.34 |
| 4 | C1-S2-C3-C4 155°; C3-C4-C5-C6 -179°; C5-C6-C7-C8 -180°; C7-C8-C9-C10 70°; C8-C9-C10-C11 -148° | 1.23 |
| 5 | C1-S2-C3-C4 -160°; C3-C4-C5-C6 178°; C5-C6-C7-C8 178°; C7-C8-C9-C10 68°; C8-C9-C10-C11 -147° | 1.28 |